**Conformers, calculated (gas phase, atoms numbered as in the SMILES, hydrogens last, ±0.1 kcal/mol)**

CC(C)(C)[C@H]1C[C@](C)(S(C)(=O)=O)[C@](CNN)(C(C)(C)C)N1

conformer: shape, ΔE (kcal/mol)
- 1: C1-C2-C5-C6 177°; C6-C7-S9-C10 65°; C7-C13-C14-N15 61°; C13-C14-N15-N16 171°; C14-N15-N16-H43 -32°, 0.00
- 2: C1-C2-C5-C6 59°; C6-C7-S9-C10 65°; C7-C13-C14-N15 62°; C13-C14-N15-N16 176°; C14-N15-N16-H43 164°, 0.52
- 3: C1-C2-C5-C6 176°; C6-C7-S9-C10 57°; C7-C13-C14-N15 -86°; C13-C14-N15-N16 -179°; C14-N15-N16-H43 -83°, 3.00
- 4: C1-C2-C5-C6 -179°; C6-C7-S9-C10 64°; C7-C13-C14-N15 -53°; C13-C14-N15-N16 -124°; C14-N15-N16-H43 -135°; hydrogen bond N15-H···O12 1.95 Å, 3.18
- 5: C1-C2-C5-C6 61°; C6-C7-S9-C10 66°; C7-C13-C14-N15 -59°; C13-C14-N15-N16 -124°; C14-N15-N16-H43 -146°; hydrogen bond N15-H···O11 2.04 Å, 3.33

CC(C)(C)[C@H]1C[C@](C)(S(C)(=O)=O)[C@@](CNN)(C(C)(C)C)N1

- 1: C1-C2-C5-C6 178°; C6-C7-S9-C10 45°; C7-C13-C14-N15 -108°; C13-C14-N15-N16 -163°; C14-N15-N16-H43 -84°; hydrogen bond N15-H···O12 2.03 Å, 0.00
- 2: C1-C2-C5-C6 64°; C6-C7-S9-C10 64°; C7-C13-C14-N15 -63°; C13-C14-N15-N16 -166°; C14-N15-N16-H43 -37°; hydrogen bond N15-H···O12 2.02 Å, 1.33
- 3: C1-C2-C5-C6 -61°; C6-C7-S9-C10 178°; C7-C13-C14-N15 85°; C13-C14-N15-N16 158°; C14-N15-N16-H43 -80°; hydrogen bond N15-H···O11 2.04 Å, 1.69
- 4: C1-C2-C5-C6 59°; C6-C7-S9-C10 -47°; C7-C13-C14-N15 -78°; C13-C14-N15-N16 -90°; C14-N15-N16-H43 168°, 2.24
- 5: C1-C2-C5-C6 59°; C6-C7-S9-C10 43°; C7-C13-C14-N15 -148°; C13-C14-N15-N16 156°; C14-N15-N16-H43 154°; hydrogen bond N15-H···N21 2.16 Å, 3.09

CC(C)(C)[C@H]1C[C@@](C)(S(C)(=O)=O)[C@](CNN)(C(C)(C)C)N1

- 1: C1-C2-C5-C6 59°; C6-C7-S9-C10 -68°; C7-C13-C14-N15 73°; C13-C14-N15-N16 164°; C14-N15-N16-H43 37°; hydrogen bond N15-H···O11 2.01 Å, 0.00
- 2: C1-C2-C5-C6 -58°; C6-C7-S9-C10 -177°; C7-C13-C14-N15 75°; C13-C14-N15-N16 170°; C14-N15-N16-H43 -159°; hydrogen bond N15-H···O12 2.00 Å, 0.71
- 3: C1-C2-C5-C6 174°; C6-C7-S9-C10 -31°; C7-C13-C14-N15 44°; C13-C14-N15-N16 149°; C14-N15-N16-H43 -81°; hydrogen bond N15-H···O11 2.03 Å, 2.78
- 4: C1-C2-C5-C6 -59°; C6-C7-S9-C10 179°; C7-C13-C14-N15 -78°; C13-C14-N15-N16 160°; C14-N15-N16-H43 -74°; hydrogen bond N16-H···O12 2.18 Å, 2.83
- 5: C1-C2-C5-C6 57°; C6-C7-S9-C10 -65°; C7-C13-C14-N15 64°; C13-C14-N15-N16 125°; C14-N15-N16-H43 38°; hydrogen bond N15-H···O11 2.10 Å, 3.19

CC(C)(C)[C@H]1C[C@H](/C=N/O)[C@@]2(C)CCCCN(C[C@H]3CCCS3)[C@H]12

- 1: C1-C2-C5-C6 69°; C6-C7-C8-N9 -2°; C8-N9-O10-H39 -180°; C16-N17-C18-C19 109°; N17-C18-C19-C20 -173°, 0.00
- 2: C1-C2-C5-C6 60°; C6-C7-C8-N9 -1°; C8-N9-O10-H39 -180°; C16-N17-C18-C19 52°; N17-C18-C19-C20 59°, 0.60
- 3: C1-C2-C5-C6 174°; C6-C7-C8-N9 129°; C8-N9-O10-H39 180°; C16-N17-C18-C19 67°; N17-C18-C19-C20 154°, 0.66
- 4: C1-C2-C5-C6 175°; C6-C7-C8-N9 -1°; C8-N9-O10-H39 -179°; C16-N17-C18-C19 67°; N17-C18-C19-C20 153°, 1.36

CC(C)(C)[C@H]1C[C@H](/C=N\O)[C@]2(C)CCCCN(C[C@@H]3CCCS3)[C@H]12

- 1: C1-C2-C5-C6 60°; C6-C7-C8-N9 150°; C8-N9-O10-H39 -178°; C16-N17-C18-C19 105°; N17-C18-C19-C20 -64°, 0.00
- 2: C1-C2-C5-C6 -67°; C6-C7-C8-N9 137°; C8-N9-O10-H39 -177°; C16-N17-C18-C19 -165°; N17-C18-C19-C20 178°, 1.75
- 3: C1-C2-C5-C6 -175°; C6-C7-C8-N9 140°; C8-N9-O10-H39 -177°; C16-N17-C18-C19 -75°; N17-C18-C19-C20 -67°, 2.33
- 4: C1-C2-C5-C6 -177°; C6-C7-C8-N9 143°; C8-N9-O10-H39 -178°; C16-N17-C18-C19 -63°; N17-C18-C19-C20 -155°, 2.59

CC(C)(C)[C@H]1C[C@H](C[C@H]2CCCO2)N[C@H]1CCCO

- 1: C1-C2-C5-C6 -173°; C6-C7-C8-C9 70°; C7-C8-C9-C10 65°; N14-C15-C16-C17 -62°; C15-C16-C17-C18 86°; hydrogen bond O19-H···N14 1.80 Å, 0.00
- 2: C1-C2-C5-C6 171°; C6-C7-C8-C9 178°; C7-C8-C9-C10 -53°; N14-C15-C16-C17 -56°; C15-C16-C17-C18 105°; hydrogen bond N14-H···O13 2.13 Å; hydrogen bond O19-H···N14 1.93 Å, 1.42
- 3: C1-C2-C5-C6 -173°; C6-C7-C8-C9 -173°; C7-C8-C9-C10 -173°; N14-C15-C16-C17 -55°; C15-C16-C17-C18 -54°, 3.27
- 4: C1-C2-C5-C6 -180°; C6-C7-C8-C9 160°; C7-C8-C9-C10 -76°; N14-C15-C16-C17 -58°; C15-C16-C17-C18 175°; hydrogen bond N14-H···O13 2.28 Å, 3.54
- 5: C1-C2-C5-C6 -174°; C6-C7-C8-C9 76°; C7-C8-C9-C10 177°; N14-C15-C16-C17 -56°; C15-C16-C17-C18 -56°, 4.22